Calculated positions (Å) and forces (eV/Å, ±0.009), a distorted molecule. Atoms in the order of the SMILES, hydrogens last

## CC(=O)c1cccnc1CC(=O)O

Energy above the relaxed shape: 8.94 eV

C1: at (-2.74, 0.03, -0.27); force (3.33, -0.79, 7.85)
C2: at (-1.25, -0.33, -0.51); force (-5.97, -1.66, -5.37)
O3: at (-1.34, -1.34, -1.28); force (2.90, 0.69, 1.74)
C4: at (-0.23, 0.64, -0.51); force (5.26, -6.46, 1.05)
C5: at (-0.27, 1.90, -0.24); force (-17.72, -3.81, -0.88)
C6: at (0.50, 2.77, -0.31); force (17.45, 11.41, 1.51)
C7: at (2.11, 2.14, -0.02); force (-3.43, 4.94, -1.07)
N8: at (2.15, 0.91, 0.10); force (0.82, -2.39, -0.69)
C9: at (1.06, 0.15, -0.31); force (0.38, -1.63, 1.22)
C10: at (1.38, -1.30, -0.18); force (1.08, -1.19, 1.81)
C11: at (0.55, -2.03, 0.96); force (17.24, -10.21, -13.92)
O12: at (-0.16, -1.66, 1.61); force (-16.45, 8.91, 14.59)
O13: at (1.04, -3.47, 1.10); force (-1.39, 0.49, 0.43)
H14: at (-3.25, -0.90, -0.35); force (-0.75, -0.13, -0.43)
H15: at (-3.04, 0.89, -0.71); force (-1.11, 2.20, -1.38)
H16: at (-2.66, 0.27, 1.06); force (-0.87, -0.35, -3.61)
H17: at (-1.40, 2.30, -0.41); force (1.83, -0.57, 1.04)
H18: at (0.50, 3.83, -0.10); force (-0.70, -0.01, -0.48)
H19: at (3.01, 2.83, 0.10); force (-1.31, -1.03, 0.06)
H20: at (2.49, -1.47, 0.03); force (-1.68, 0.34, -0.20)
H21: at (1.13, -1.84, -1.03); force (-0.30, -0.83, -1.54)
H22: at (0.44, -4.02, 1.74); force (1.38, 2.08, -1.72)